# Isomers, computed (isolated molecules, 298.15 K)

## C9H16O3 (±0.2 kcal/mol)

isomer                         enthalpy above the lowest of these (kcal/mol)
COC[C@@H]1COC(=O)[C@H]1C(C)C   0.0
COC[C@@H]1COC(=O)[C@@H]1C(C)C  1.1

## C13H24N2O2 (±0.7 kcal/mol)

isomer                                       enthalpy above the lowest of these (kcal/mol)
O=C(NCCOC1CCCC1)[C@@H]1CCCNC1                0.0
C1COCN[C@@H](CO[C@@H]2C[C@H]3CCN[C@H]3C2)C1  24.1

## C12H11ClO2 (±0.2 kcal/mol)

isomer                             enthalpy above the lowest of these (kcal/mol)
O=C(/C=C/c1ccc(Cl)cc1)C[C@@H]1CO1  0.0
O=C(/C=C\c1ccc(Cl)cc1)C[C@@H]1CO1  4.0

## C6H8O2 (±0.4 kcal/mol)

isomer           enthalpy above the lowest of these (kcal/mol)
C=CC(=O)CC(C)=O  0.0
C=CCC(=C=O)OC    43.2
CC#C/C=C\COO     96.5

## C9H14O (±0.2 kcal/mol)

isomer                  enthalpy above the lowest of these (kcal/mol)
C=CO[C@@H](C=C)/C=C/CC  0.0
C=CO[C@@H](C=C)/C=C\CC  0.9

## C11H11ClO (±0.2 kcal/mol)

isomer                   enthalpy above the lowest of these (kcal/mol)
Cl/C=C(/Oc1ccccc1)C1CC1  0.0
Cl/C=C(\Oc1ccccc1)C1CC1  1.3

## C6H11NO3 (±0.5 kcal/mol)

isomer                  enthalpy above the lowest of these (kcal/mol)
O=C(O)N1CC[C@@H](CO)C1  0.0
C[C@@H]1CN(C(=O)O)CCO1  1.9
O=C(O)[C@@H]1CCN(CO)C1  11.3
CC(=O)N1CCO[C@@H](O)C1  12.9
COC(=O)N1CCOCC1         17.5
CN1CCO[C@@H](C(=O)O)C1  18.8
CC(=O)O[C@@H]1CNCCO1    19.5
COC(=O)[C@@H]1CNCCO1    28.3
CON1CC[C@@H](C(=O)O)C1  46.7
CC(=O)ON1CCOCC1         53.3
CC(=O)[C@@H]1CN(O)CCO1  60.3
CON1CCO[C@@H](C=O)C1    76.8

## C8H10Cl2FN3O4S (±0.3 kcal/mol)

isomer                                                        enthalpy above the lowest of these (kcal/mol)
CC(=O)N[C@@H]1O[C@@H]2[C@](Cl)(C(N)=O)S[C@]2(Cl)[C@]1(F)NO    0.0
CC(=O)N[C@@H]1O[C@H]2[C@@](Cl)(C(N)=O)S[C@@]2(Cl)[C@@]1(F)NO  4.0
CC(=O)N[C@@H]1O[C@H]2[C@@](Cl)(C(N)=O)S[C@@]2(Cl)[C@]1(F)NO   8.1
CC(=O)N[C@@H]1O[C@@H]2[C@](Cl)(C(N)=O)S[C@@]2(Cl)[C@]1(F)NO   31.0